**Computed reaction enthalpies from bond strengths (isolated molecules, 298.15 K, bond dissociation enthalpies in kcal/mol, ±0.5 kcal/mol)**

C=C(C=CSC)CF + ClCl → Cl + C=C(C=CSCCl)CF; broken H-C in C=C(C=CSC)CF 93.8, Cl-Cl in ClCl 57.8; formed H-Cl in Cl 103.0, C-Cl in C=C(C=CSCCl)CF 75.2; ΔH 151.6 - 178.2 = -26.6 kcal/mol

C=C(Cl)C=CC1CO1 + C → C=C(C)C=CC1CO1 + Cl; broken C-Cl in C=C(Cl)C=CC1CO1 85.5, C-H in C 104.7; formed C-C in C=C(C)C=CC1CO1 92.2, Cl-H in Cl 103.0; ΔH 190.2 - 195.2 = -5.0 kcal/mol